# Reaction energies (calculated, isolated molecules, 298.15 K, machine-learned potential, ±0.9 kcal/mol)

reaction,heat of reaction (kcal/mol),Gibbs energy of reaction (kcal/mol)
CO (methanol) + COc1cc(C(C)(C)C)c(C(=O)O)o1 ⇌ COC(=O)c1oc(OC)cc1C(C)(C)C + O (water),-4.7,-3.5
COC(=O)c1oc(OC)c([N+](=O)[O-])c1C(C)(C)C + O (water) ⇌ COC(=O)c1oc(OC)cc1C(C)(C)C + O[N+](=O)[O-] (nitric acid),18.3,17.4
COC(=O)c1oc(OCCl)cc1C(C)(C)C + Cl (hydrogen chloride) ⇌ COC(=O)c1oc(OC)cc1C(C)(C)C + ClCl (chlorine),28.6,27.8
COc1cc(C(C)(C)C)c(C(=O)OCCl)o1 + Cl (hydrogen chloride) ⇌ COC(=O)c1oc(OC)cc1C(C)(C)C + ClCl (chlorine),28.6,27.7
COC(=O)c1oc(OC)c(Cl)c1C(C)(C)C + Cl (hydrogen chloride) ⇌ COC(=O)c1oc(OC)cc1C(C)(C)C + ClCl (chlorine),21.0,20.6
COC=O (methyl formate) + COc1cc(C(C)(C)C)c(C)o1 ⇌ COC(=O)c1oc(OC)cc1C(C)(C)C + C (methane),-9.1,-6.1